Isomers, calculated (isolated molecules, 298.15 K)

C5H8N2S (±0.4 kcal/mol)

isomer	enthalpy above the lowest of these (kcal/mol)
CCc1nc(N)cs1	0.0
Cc1nc(CN)cs1	4.3
CN(C)c1nccs1	13.7
N#C[C@@H]1CNCSC1	14.5
N#C[C@@H]1CCNCS1	15.9
CCn1ccc(S)n1	18.3

C11H13N3O2S (±0.3 kcal/mol)

isomer	enthalpy above the lowest of these (kcal/mol)
O=C(Nc1ccnnc1)[C@@H]1O[C@H]2CCSC[C@H]21	0.0
O=C(Nc1ccnnc1)[C@@H]1O[C@@H]2CCSC[C@@H]21	0.1
O=C(Nc1ccnnc1)[C@@H]1O[C@@H]2CCSC[C@H]21	7.2
O=C(Nc1ccnnc1)[C@@H]1O[C@H]2CCSC[C@@H]21	7.6

C6H14ClN3 (±0.2 kcal/mol)

isomer	enthalpy above the lowest of these (kcal/mol)
C[C@@]1(CN)CC[C@]1(Cl)NN	0.0
C[C@@]1(CN)CC[C@@]1(Cl)NN	0.3

C10H12O4 (±0.6 kcal/mol)

isomer	enthalpy above the lowest of these (kcal/mol)
O=C(OCCO)[C@@H](O)c1ccccc1	0.0
COCOC(=O)c1cccc(OC)c1	14.0
COC(=O)COCOc1ccccc1	15.1
C=CCCOC(=O)OCc1ccco1	25.8
O=C(/C=C/CCO)OCc1ccco1	27.9

C12H18N4O (±0.7 kcal/mol)

isomer	enthalpy above the lowest of these (kcal/mol)
NCc1cccc(NC(=O)N[C@@H]2CCCN2)c1	0.0
CNC1(NC(=O)c2cncnc2)CCCCC1	5.2
O=C(NNC1CCCCC1)Nc1cccnc1	13.1
CCOc1cncnc1/N=N/C1CCCCC1	51.7
CCO[C@@H]1CCCC[C@H]1/C=N/c1cncnn1	54.1
C[C@@]1(/N=C/c2cn[nH]n2)C[C@@H]2CCCCO[C@@H]21	64.6

C12H19N3O2S (±0.3 kcal/mol)

isomer	enthalpy above the lowest of these (kcal/mol)
CS[C@@H]1C[C@H](N(C)c2ccno2)CC[C@H]1C(N)=O	0.0
CS[C@@H]1C[C@H](N(C)c2ccno2)CC[C@@H]1C(N)=O	1.2
CS[C@@H]1C[C@@H](N(C)c2ccno2)CC[C@@H]1C(N)=O	1.5
CS[C@@H]1C[C@@H](N(C)c2ccno2)CC[C@H]1C(N)=O	1.5

C6H8N2O2 (±0.2 kcal/mol)

isomer	enthalpy above the lowest of these (kcal/mol)
N#C[C@@H]1CCC[C@H]1ON=O	0.0
N#C[C@@H]1CCC[C@@H]1ON=O	0.3

C7H7NO (±0.4 kcal/mol)

isomer	enthalpy above the lowest of these (kcal/mol)
N=COc1ccccc1	0.0
O/C=C\c1ccncc1	3.1
O/N=C/c1ccccc1	21.9
CC#CCC(=O)CC#N	33.0
C#CCC(=O)CCC#N	34.4
CC(=O)CC#CCC#N	34.9
C#CCC#CCC(N)=O	53.5
C#CCNC(=O)CC#C	60.8